## Calculated bond dissociation enthalpies (isolated molecules, 298.15 K, some bonds left out, from a machine-learned potential, ±0.5 kcal/mol)

### C=CCNC(=O)N[SiH3]

bond	radicals formed	bond dissociation enthalpy (kcal/mol)
C-N	allyl radical, [CH2]C=C + [NH]C(=O)N[SiH3]	77.6
C-H	C=C[CH]NC(=O)N[SiH3] + hydrogen atom, [H]	79.4
Si-H	C=CCNC(=O)N[SiH2] + hydrogen atom, [H]	92.9
C-C	vinyl radical, [CH]=C + [CH2]NC(=O)N[SiH3]	94.5
C-N	C=CC[NH] + O=[C]N[SiH3]	96.2
C-N	C=CCN[C]=O + [NH][SiH3]	103.4
N-H	C=CC[N]C(=O)N[SiH3] + hydrogen atom, [H]	104.3
N-Si	C=CCNC([NH])=O + [SiH3]	106.9
C-H	C=[C]CNC(=O)N[SiH3] + hydrogen atom, [H]	109.2
N-H	C=CCNC(=O)[N][SiH3] + hydrogen atom, [H]	110.1
C-H	[CH]=CCNC(=O)N[SiH3] + hydrogen atom, [H]	111.5

### CC(=O)c1ncccc1C=O

bond	radicals formed	bond dissociation enthalpy (kcal/mol)
C-C	methyl radical, [CH3] + O=[C]c1ncccc1C=O	87.9
C-C	acetyl radical, C[C]=O + O=Cc1[c]nccc1	90.3
C-H	[CH2]C(=O)c1ncccc1C=O + hydrogen atom, [H]	95.6
C-C	CC(=O)c1[c]cccn1 + formyl radical, [CH]=O	96.8
C-H	CC(=O)c1n[c]ccc1C=O + hydrogen atom, [H]	107.9
C-H	CC(=O)c1nc[c]cc1C=O + hydrogen atom, [H]	113.7
C-H	CC(=O)c1ncc[c]c1C=O + hydrogen atom, [H]	114.6

### CC(=O)OCOC(=O)CN[N+](=O)[O-]

bond	radicals formed	bond dissociation enthalpy (kcal/mol)
N-N	CC(=O)OCOC(=O)C[NH] + O=[N+][O-]	49.9
C-N	[CH2]C(=O)OCOC(C)=O + [NH][N+](=O)[O-]	85.9
C-H	CC(=O)OCOC(=O)[CH]N[N+](=O)[O-] + hydrogen atom, [H]	86.8
C-C	CC(=O)OCO[C]=O + [CH2]N[N+](=O)[O-]	86.8
C-O	CC([O])=O + [CH2]OC(=O)CN[N+](=O)[O-]	90.2
C-O	[CH2]OC(C)=O + [O]C(=O)CN[N+](=O)[O-]	93.1
C-C	methyl radical, [CH3] + O=[C]OCOC(=O)CN[N+](=O)[O-]	95.5
C-O	acetyl radical, C[C]=O + [O]COC(=O)CN[N+](=O)[O-]	97.3
C-O	CC(=O)OC[O] + O=[C]CN[N+](=O)[O-]	97.8
C-H	[CH2]C(=O)OCOC(=O)CN[N+](=O)[O-] + hydrogen atom, [H]	99.2
C-H	CC(=O)O[CH]OC(=O)CN[N+](=O)[O-] + hydrogen atom, [H]	102.4
N-H	CC(=O)OCOC(=O)C[N][N+](=O)[O-] + hydrogen atom, [H]	104.7